Computed vibrations (gas phase, harmonic)

O=C1NC(=O)[C@H](c2ccc([N+](=O)[O-])cc2)[C@@H]1CF, C11H9FN2O4

Harmonic vibrations (cm^-1): 32, 37, 46, 63, 114, 125, 136, 149, 182, 213, 280, 292, 327, 383, 417, 443, 468, 502, 527, 557, 626, 636, 643, 648, 680, 707, 727, 766, 789, 811, 849, 861, 868, 902, 928, 953, 984, 996, 1029, 1037, 1076, 1124, 1129, 1134, 1196, 1205, 1221, 1231, 1263, 1296, 1326, 1336, 1345, 1354, 1370, 1381, 1386, 1420, 1450, 1511, 1539, 1587, 1652, 1656, 1807, 1849, 3041, 3074, 3096, 3137, 3178, 3220, 3236, 3238, 3623
Zero-point energy: 5.357 eV
Entropy at 298.15 K (vibrations below 60 cm^-1 counted as 60): 519.2 J/(mol K)
Rotational constants (GHz): 1.075, 0.213, 0.206

CCOC(=O)c1c(C(=O)O[C@H]2CCCNCC2)cnnc1B(O)O, C14H20BN3O6

Harmonic vibrations (cm^-1): 12, 26, 28, 45, 55, 64, 75, 78, 101, 116, 129, 148, 163, 176, 183, 197, 222, 236, 262, 274, 280, 312, 339, 346, 366, 370, 390, 396, 429, 469, 474, 492, 542, 558, 567, 610, 615, 676, 690, 718, 728, 760, 774, 789, 795, 818, 833, 845, 881, 885, 899, 903, 909, 931, 950, 965, 1015, 1024, 1038, 1057, 1061, 1064, 1089, 1093, 1103, 1144, 1158, 1160, 1168, 1187, 1200, 1217, 1242, 1251, 1271, 1292, 1296, 1306, 1322, 1330, 1336, 1351, 1366, 1382, 1392, 1394, 1403, 1405, 1411, 1422, 1436, 1475, 1482, 1482, 1489, 1496, 1500, 1504, 1508, 1515, 1517, 1523, 1591, 1607, 1779, 1798, 3016, 3031, 3032, 3034, 3045, 3053, 3067, 3068, 3071, 3076, 3084, 3089, 3102, 3117, 3134, 3144, 3218, 3548, 3750, 3856
Zero-point energy: 9.675 eV
Entropy at 298.15 K (vibrations below 60 cm^-1 counted as 60): 678.3 J/(mol K)
Rotational constants (GHz): 0.423, 0.121, 0.101

C/N=C(/CP(C)C)OC, C6H14NOP

Harmonic vibrations (cm^-1): 38, 75, 89, 117, 129, 172, 198, 209, 222, 227, 246, 281, 296, 376, 463, 592, 662, 698, 730, 754, 798, 810, 841, 902, 939, 968, 1046, 1094, 1108, 1143, 1182, 1190, 1216, 1224, 1310, 1319, 1334, 1440, 1457, 1462, 1468, 1476, 1478, 1484, 1494, 1509, 1514, 1519, 1726, 3024, 3025, 3030, 3036, 3060, 3085, 3114, 3115, 3118, 3120, 3126, 3132, 3137, 3157
Zero-point energy: 5.350 eV
Entropy at 298.15 K (vibrations below 60 cm^-1 counted as 60): 457.3 J/(mol K)
Rotational constants (GHz): 2.033, 0.888, 0.699